Distorted molecules, calculated positions (Å), displacements from the relaxed shape (Å), forces (eV/Å, ±0.009) and work on the way back, half of force times distance (eV). Atoms in the order of the SMILES, hydrogens last

**C/C=C(/c1ccco1)C1CC1**

23
positions, displacements, forces, work
C 1.040 -0.826 -2.575 -0.018 0.000 0.020 -1.964 3.744 -2.408 0.006
C 0.862 0.211 -1.486 -0.132 0.086 -0.043 13.695 2.261 -11.399 0.562
C 0.178 0.055 -0.561 0.075 -0.051 -0.125 -10.227 2.277 14.768 1.365
C 0.140 1.295 0.723 0.029 0.144 0.144 3.880 -5.252 -9.394 0.998
C -0.592 1.329 1.762 0.109 -0.067 0.114 0.127 4.506 2.519 0.000
C -0.304 2.606 2.337 -0.091 0.018 0.069 6.368 0.475 -4.980 0.457
C 0.925 3.100 1.482 0.068 0.122 -0.052 -4.232 -1.079 3.117 0.291
O 1.091 2.243 0.420 0.022 0.123 -0.082 -1.652 -0.009 3.031 0.143
C -0.925 -0.883 -0.378 0.041 0.040 -0.094 -0.775 0.593 1.587 0.079
C -0.704 -2.272 -0.302 -0.062 0.118 0.053 3.326 -7.088 -3.116 0.604
C -0.875 -1.758 1.024 0.127 0.013 0.061 -3.419 1.124 0.623 0.191
H 1.221 -0.073 -3.646 0.121 0.195 -0.116 -1.419 -2.787 2.556 0.506
H 0.280 -1.625 -2.418 0.079 -0.134 0.213 0.281 0.890 -1.353 0.193
H 1.960 -1.257 -2.536 -0.005 0.175 0.015 2.756 -1.226 0.495 0.110
H 1.889 0.971 -1.404 0.158 0.052 0.033 -3.331 -1.706 -0.405 0.314
H -1.371 0.764 2.002 0.168 -0.031 0.049 -2.757 -2.549 0.820 0.172
H -0.629 3.067 3.170 -0.028 -0.015 0.030 -1.038 1.389 2.602 -0.043
H 1.684 3.826 1.736 0.138 0.027 0.125 -0.189 0.077 -0.453 0.040
H -1.933 -0.673 -0.744 0.003 -0.039 -0.074 0.402 0.647 0.419 0.028
H 0.400 -2.734 -0.507 0.008 -0.074 0.000 -2.504 1.384 0.274 0.061
H -1.432 -3.052 -0.779 -0.072 -0.009 0.047 1.111 1.691 1.064 0.023
H -2.073 -1.971 1.299 -0.109 0.030 -0.094 3.768 0.805 0.495 0.217
H 0.058 -1.622 1.686 0.262 -0.001 0.011 -2.204 -0.168 -0.863 0.293

Sum of the work: 6.609 eV. Energy above the relaxed shape: 7.153 eV

**O=C(O)[C@H](NCc1ccccc1)[C@@H]1CO1**

28
positions, displacements, forces, work
O -1.258 -3.614 2.055 0.004 -0.159 0.042 2.681 4.641 -0.853 0.382
C -0.416 -2.668 1.944 -0.105 0.056 -0.009 1.542 -6.715 4.095 0.287
O 0.867 -2.874 2.598 0.013 0.100 0.056 -6.268 -4.762 1.257 0.244
C -0.375 -1.424 1.288 -0.031 -0.020 0.123 -1.021 4.303 -5.301 0.353
N 0.977 -0.724 1.282 0.033 0.008 0.040 -0.544 3.034 -0.473 0.006
C 1.587 -0.587 -0.143 -0.086 -0.003 -0.119 2.515 3.116 2.927 0.287
C 0.916 0.381 -1.132 -0.105 0.030 -0.125 11.390 3.764 12.363 1.314
C 0.242 -0.025 -2.005 0.058 0.099 0.010 -11.577 -7.858 -11.698 0.783
C -0.608 0.770 -2.907 -0.124 0.010 -0.049 5.496 -0.114 4.593 0.454
C -0.300 2.034 -2.792 0.013 -0.097 -0.086 -0.627 7.302 0.991 0.401
C 0.599 2.671 -1.633 0.064 0.055 0.081 -0.183 -5.380 -2.345 0.249
C 1.392 1.730 -0.918 0.195 0.000 -0.046 -4.158 2.442 -0.914 0.384
C -1.614 -0.425 1.713 -0.119 0.132 0.034 0.695 -10.953 -1.508 0.790
C -1.777 0.845 1.202 -0.062 0.037 -0.018 3.242 0.666 -2.735 0.064
O -1.175 0.533 2.403 -0.047 -0.014 -0.105 2.204 4.818 5.916 0.396
H 1.441 -2.284 2.289 0.041 -0.098 -0.036 3.507 4.342 -1.971 0.105
H -0.576 -1.682 0.161 0.006 0.006 0.024 0.053 0.362 1.831 -0.023
H 0.893 0.359 1.704 0.067 0.201 -0.010 -0.147 -3.870 -1.277 0.387
H 1.772 -1.528 -0.509 -0.012 0.048 -0.047 -0.179 -2.358 -0.974 0.033
H 2.761 -0.182 0.064 0.089 0.043 -0.157 -3.180 -0.876 -0.402 0.129
H -0.034 -1.167 -2.092 -0.093 0.023 0.056 0.870 2.058 0.335 0.007
H -1.136 0.288 -3.558 -0.004 -0.089 0.076 -3.288 -2.147 -3.763 0.041
H -0.902 2.862 -3.405 -0.074 0.044 -0.043 1.478 -1.822 1.243 0.121
H 0.576 3.700 -1.541 -0.107 0.020 0.059 0.240 1.812 0.167 -0.010
H 1.862 2.038 0.015 0.007 -0.073 0.116 0.417 -0.273 -0.458 0.015
H -2.326 -1.221 2.145 0.013 -0.087 0.106 0.005 1.962 -0.707 0.123
H -1.111 1.314 0.510 -0.069 0.072 0.018 0.146 -0.134 -0.692 0.016
H -2.666 1.195 1.315 0.048 -0.026 0.056 -5.311 2.639 0.352 0.152

Sum of the work: 7.490 eV. Energy above the relaxed shape: 7.296 eV

**C#CCC(=O)CC(=O)C(C)(C)C**

26
positions, displacements, forces, work
C 2.967 -0.265 1.445 0.000 0.000 0.000 0.006 0.006 0.007 0.000
C 2.650 -1.097 0.632 0.000 0.000 0.000 0.002 0.013 0.011 0.000
C 2.254 -2.079 -0.371 0.000 0.000 0.000 -0.021 -0.002 0.005 0.000
C 1.503 -1.492 -1.562 0.000 0.000 0.000 0.009 -0.015 -0.024 0.000
O 1.605 -2.002 -2.652 0.000 0.000 0.000 0.002 0.003 0.013 0.000
C 0.626 -0.283 -1.331 0.000 0.000 0.000 -0.017 -0.003 0.035 0.000
C -0.469 -0.558 -0.309 0.000 0.000 0.000 0.007 -0.023 0.023 0.000
O -0.706 -1.696 0.035 0.000 0.000 0.000 0.005 0.018 -0.008 0.000
C -1.248 0.633 0.241 0.000 0.000 0.000 0.055 -0.090 -0.049 0.000
C -0.337 1.387 1.217 0.000 0.000 0.000 0.029 0.003 -0.022 0.000
C -2.480 0.128 0.981 0.000 0.000 0.000 -0.026 0.001 -0.009 0.000
C -1.664 1.564 -0.898 0.000 0.000 0.000 1.910 -2.558 -1.318 0.000
H 3.256 0.454 2.171 0.000 0.000 0.000 -0.005 -0.014 -0.015 0.000
H 1.578 -2.807 0.081 0.000 0.000 0.000 0.002 0.007 -0.003 0.000
H 3.117 -2.615 -0.759 0.000 0.000 0.000 0.010 -0.002 -0.007 0.000
H 0.166 -0.015 -2.281 0.000 0.000 0.000 -0.004 0.001 -0.014 0.000
H 1.237 0.558 -1.000 0.000 0.000 0.000 0.004 0.007 -0.002 0.000
H -0.890 2.221 1.648 0.000 0.000 0.000 -0.003 0.010 0.012 0.000
H -0.007 0.735 2.025 0.000 0.000 0.000 -0.009 0.004 0.009 0.000
H 0.547 1.790 0.722 0.000 0.000 0.000 -0.013 -0.007 0.006 0.000
H -3.031 0.976 1.390 0.000 0.000 0.000 0.003 -0.015 -0.004 0.000
H -2.201 -0.536 1.796 0.000 0.000 0.000 -0.005 0.007 -0.004 0.000
H -3.140 -0.425 0.312 0.000 0.000 0.000 0.017 0.013 0.017 0.000
H -0.804 2.004 -1.402 0.000 0.000 0.000 0.033 -0.062 -0.023 0.000
H -2.216 2.315 -0.525 0.048 -0.065 -0.032 -2.028 2.751 1.386 0.160
H -2.268 1.040 -1.640 0.000 0.000 0.000 0.040 -0.055 -0.023 0.000

Sum of the work: 0.160 eV. Energy above the relaxed shape: 0.147 eV

**CC(=O)OC[C@H]([SiH3])CN**

22
positions, displacements, forces, work
C -1.338 -0.407 2.757 0.000 0.000 0.000 -0.013 -0.011 -0.021 0.000
C -1.408 -0.155 1.281 0.000 0.000 0.000 -0.016 -0.011 0.018 0.000
O -2.012 0.751 0.760 0.000 0.000 0.000 0.008 0.006 -0.004 0.000
O -0.698 -1.074 0.608 0.000 0.000 0.000 0.006 0.002 -0.004 0.000
C -0.626 -0.935 -0.828 0.000 0.000 0.000 0.010 -0.033 -0.009 0.000
C 0.658 -0.235 -1.243 0.000 0.000 0.000 0.033 -0.006 0.037 0.000
Si 2.179 -1.059 -0.498 0.000 0.000 0.000 0.021 0.003 -0.011 0.000
C 0.646 1.268 -0.952 0.000 0.000 0.000 -0.082 -0.097 -0.073 0.000
N -0.466 1.929 -1.630 0.000 0.000 0.000 -1.372 -7.568 0.753 0.000
H -2.031 0.250 3.269 0.000 0.000 0.000 -0.008 0.004 0.007 0.000
H -0.324 -0.213 3.099 0.000 0.000 0.000 0.019 -0.003 0.010 0.000
H -1.566 -1.449 2.970 0.000 0.000 0.000 0.003 0.019 -0.001 0.000
H -0.647 -1.956 -1.203 0.000 0.000 0.000 0.003 0.019 0.004 0.000
H -1.507 -0.404 -1.179 0.000 0.000 0.000 -0.008 0.011 -0.005 0.000
H 0.728 -0.353 -2.330 0.000 0.000 0.000 -0.001 0.002 -0.006 0.000
H 2.101 -2.523 -0.673 0.000 0.000 0.000 -0.002 -0.002 0.003 0.000
H 2.306 -0.751 0.941 0.000 0.000 0.000 0.003 0.003 0.003 0.000
H 3.386 -0.553 -1.186 0.000 0.000 0.000 -0.012 -0.010 0.004 0.000
H 1.577 1.698 -1.326 0.000 0.000 0.000 -0.008 0.019 -0.006 0.000
H 0.640 1.429 0.134 0.000 0.000 0.000 -0.009 -0.002 -0.001 0.000
H -0.312 2.803 -1.684 -0.021 -0.120 0.007 1.435 7.811 -0.659 0.486
H -1.306 1.817 -1.076 0.000 0.000 0.000 -0.010 -0.152 -0.036 0.000

Sum of the work: 0.486 eV. Energy above the relaxed shape: 0.421 eV